Calculated vibrations (gas phase, harmonic)

**O=C(C/C=C/Cc1nnsn1)c1nncc2cccnc12, C13H10N6OS**

Frequencies (harmonic, cm-1): 14, 22, 26, 52, 57, 74, 95, 133, 166, 172, 184, 241, 274, 310, 333, 350, 363, 404, 445, 451, 484, 520, 541, 560, 573, 607, 626, 668, 681, 690, 725, 767, 802, 820, 840, 844, 861, 873, 884, 909, 934, 939, 976, 983, 992, 1007, 1011, 1019, 1055, 1082, 1085, 1141, 1153, 1183, 1226, 1245, 1250, 1281, 1289, 1309, 1320, 1332, 1343, 1372, 1373, 1392, 1438, 1464, 1467, 1472, 1499, 1504, 1592, 1632, 1651, 1718, 1781, 3052, 3066, 3121, 3122, 3146, 3154, 3165, 3172, 3194, 3213
Zero-point energy: 6.035 eV
Entropy at 298.15 K (vibrations below 60 cm^-1 counted as 60): 568.1 J/(mol K)
Rotational constants (GHz): 0.414, 0.270, 0.219

**2-(4-methylphenyl)furan (Cc1ccc(-c2ccco2)cc1), C11H10O**

Frequencies (harmonic, cm-1): 21, 30, 77, 137, 194, 318, 328, 341, 408, 454, 505, 605, 614, 648, 676, 723, 743, 808, 810, 835, 851, 878, 900, 920, 964, 985, 1008, 1029, 1038, 1064, 1065, 1110, 1136, 1192, 1204, 1245, 1254, 1313, 1316, 1342, 1413, 1418, 1447, 1497, 1500, 1526, 1560, 1613, 1636, 1668, 3038, 3104, 3127, 3172, 3174, 3193, 3209, 3259, 3270, 3293
Zero-point energy: 4.848 eV
Entropy at 298.15 K (vibrations below 60 cm^-1 counted as 60): 418.2 J/(mol K)
Rotational constants (GHz): 3.497, 0.491, 0.432

**C[Si](C)(C)c1cc(S(=O)(=O)NCSC2CCCCCC2)cs1, C15H27NO2S3Si**

Frequencies (harmonic, cm-1): 12, 24, 28, 32, 43, 51, 74, 85, 93, 132, 146, 151, 157, 164, 172, 180, 187, 193, 196, 197, 235, 246, 260, 267, 287, 306, 310, 337, 352, 355, 357, 390, 434, 439, 493, 494, 512, 546, 550, 599, 634, 644, 668, 671, 680, 707, 710, 762, 771, 772, 775, 793, 825, 841, 845, 858, 862, 865, 869, 870, 876, 884, 910, 955, 973, 976, 998, 1028, 1036, 1043, 1092, 1093, 1112, 1136, 1138, 1186, 1186, 1205, 1224, 1232, 1238, 1254, 1264, 1289, 1291, 1298, 1314, 1318, 1320, 1349, 1357, 1368, 1382, 1387, 1390, 1396, 1402, 1409, 1426, 1444, 1456, 1458, 1460, 1468, 1469, 1476, 1480, 1489, 1491, 1492, 1492, 1504, 1508, 1535, 3012, 3015, 3016, 3021, 3023, 3024, 3026, 3028, 3029, 3054, 3058, 3062, 3064, 3069, 3071, 3074, 3083, 3105, 3110, 3110, 3112, 3112, 3116, 3117, 3215, 3250, 3588
Zero-point energy: 11.036 eV
Entropy at 298.15 K (vibrations below 60 cm^-1 counted as 60): 725.1 J/(mol K)
Rotational constants (GHz): 0.209, 0.193, 0.124

**C=C[C@H](S/C=C/N(C)C)c1ccc([N+](=O)[O-])cc1, C13H16N2O2S**

Frequencies (harmonic, cm-1): 18, 29, 36, 57, 61, 64, 85, 134, 135, 163, 178, 213, 229, 242, 266, 280, 317, 335, 350, 380, 396, 416, 455, 478, 508, 519, 533, 604, 638, 679, 709, 734, 768, 782, 842, 846, 854, 872, 878, 907, 937, 969, 982, 982, 993, 1024, 1034, 1088, 1118, 1122, 1129, 1133, 1149, 1168, 1190, 1202, 1225, 1228, 1290, 1314, 1318, 1338, 1352, 1353, 1384, 1402, 1440, 1450, 1465, 1470, 1491, 1496, 1514, 1527, 1532, 1579, 1643, 1652, 1654, 1688, 2985, 2997, 3062, 3088, 3090, 3135, 3138, 3144, 3156, 3168, 3186, 3187, 3208, 3230, 3233, 3239
Zero-point energy: 7.393 eV
Entropy at 298.15 K (vibrations below 60 cm^-1 counted as 60): 589.2 J/(mol K)
Rotational constants (GHz): 0.475, 0.283, 0.214

**C=C[C@H](S/C=C\N(C)C)c1ccc([N+](=O)[O-])cc1, C13H16N2O2S**

Frequencies (harmonic, cm-1): 28, 35, 43, 52, 67, 77, 100, 124, 142, 156, 175, 202, 215, 240, 249, 276, 302, 330, 335, 395, 418, 427, 458, 503, 521, 533, 604, 638, 684, 703, 706, 719, 736, 743, 783, 840, 844, 872, 877, 888, 938, 963, 970, 981, 991, 1020, 1034, 1091, 1102, 1116, 1128, 1133, 1152, 1168, 1199, 1202, 1230, 1247, 1289, 1302, 1318, 1342, 1352, 1384, 1408, 1429, 1442, 1454, 1466, 1474, 1486, 1494, 1509, 1532, 1534, 1580, 1642, 1651, 1663, 1687, 2998, 3022, 3063, 3084, 3096, 3132, 3140, 3144, 3162, 3166, 3172, 3184, 3215, 3231, 3233, 3239
Zero-point energy: 7.403 eV
Entropy at 298.15 K (vibrations below 60 cm^-1 counted as 60): 586.3 J/(mol K)
Rotational constants (GHz): 0.528, 0.282, 0.219